## Conformers of CO/C(CSC)=N\CC(F)F, computed (gas phase, atoms numbered as in the SMILES, hydrogens last, ±0.1 kcal/mol)

conformer  shape                                                                                     relative energy (kcal/mol)
1          C1-O2-C3-C4 7°; O2-C3-C4-S5 76°; C3-C4-S5-C6 64°; C3-N7-C8-C9 -167°; N7-C8-C9-F10 -174°   0.00
2          C1-O2-C3-C4 18°; O2-C3-C4-S5 70°; C3-C4-S5-C6 63°; C3-N7-C8-C9 110°; N7-C8-C9-F10 -69°    0.97
3          C1-O2-C3-C4 12°; O2-C3-C4-S5 75°; C3-C4-S5-C6 67°; C3-N7-C8-C9 -77°; N7-C8-C9-F10 -60°    0.98
4          C1-O2-C3-C4 7°; O2-C3-C4-S5 77°; C3-C4-S5-C6 65°; C3-N7-C8-C9 -171°; N7-C8-C9-F10 59°     1.80
5          C1-O2-C3-C4 -10°; O2-C3-C4-S5 -75°; C3-C4-S5-C6 -64°; C3-N7-C8-C9 101°; N7-C8-C9-F10 60°  1.84